## Calculated heats of reaction (isolated molecules, 298.15 K, machine-learned potential, ±0.8 kcal/mol)

reaction: ΔH (kcal/mol), Gibbs energy of reaction (kcal/mol), log10 K
O=C1C(c2ccc([N+](=O)[O-])cc2)CCC1C1CC1 + NO ⇌ O=[N+]([O-])c1ccc(C2CCC(C3CC3)C2=NO)cc1 + O: -10.9, -9.2, 6.7
N#Cc1cccc(CCC(=O)O)c1 + ClCl ⇌ N#Cc1cc(Cl)cc(CCC(=O)O)c1 + Cl: -28.3, -27.7, 20.3
N#Cc1ccc2cccc(F)c2c1 + ClCl ⇌ N#Cc1ccc2c(Cl)ccc(F)c2c1 + Cl: -28.0, -27.4, 20.1